Isomers (calculated, isolated molecules, 298.15 K):

C11H19N5 (±0.011 eV):

| isomer | ΔH relative to the lowest isomer listed (eV) |
| --- | --- |
| CN(C)[C@H]1C[C@H]2CNCC[C@H]2c2nn[nH]c21 | 0.006 |
| CN(C)[C@H]1C[C@@H]2CNCC[C@H]2c2nn[nH]c21 | 0.044 |
| CN(C)[C@H]1C[C@@H]2CNCC[C@@H]2c2nn[nH]c21 | 0.043 |
| CN(C)[C@H]1C[C@H]2CNCC[C@@H]2c2nn[nH]c21 | 0.000 |

C7H12FNO (±0.009 eV):

| isomer | ΔH relative to the lowest isomer listed (eV) |
| --- | --- |
| C=CCC/C(=N\CF)OC | 0.000 |
| C=CCC/C(=N/CF)OC | 0.157 |

C9H12O (±0.009 eV):

| isomer | ΔH relative to the lowest isomer listed (eV) |
| --- | --- |
| C=C/C=C/C(=O)CC(=C)C | 0.000 |
| C=C/C=C\C(=O)CC(=C)C | 0.078 |

C14H23NO2S (±0.012 eV):

| isomer | ΔH relative to the lowest isomer listed (eV) |
| --- | --- |
| O=C(N[C@H]1CC[C@@H]2CCO[C@@H]2S1)C1CCCCC1 | 0.076 |
| O=C(N[C@H]1CC[C@H]2CCO[C@@H]2S1)C1CCCCC1 | 0.000 |
| O=C(N[C@H]1CC[C@@H]2CCO[C@H]2S1)C1CCCCC1 | 0.162 |
| O=C(N[C@H]1CC[C@H]2CCO[C@H]2S1)C1CCCCC1 | 0.018 |

C10H12O3 (±0.01 eV):

| isomer | ΔH relative to the lowest isomer listed (eV) |
| --- | --- |
| COC(=O)/C=C/C=C\C=C/[C@H]1CO1 | 0.191 |
| COC(=O)/C=C/C=C\C=C\[C@H]1CO1 | 0.063 |
| COC(=O)/C=C/C=C/C=C\[C@H]1CO1 | 0.069 |
| COC(=O)/C=C/C=C/C=C/[C@H]1CO1 | 0.000 |

C8H14F2 (±0.02 eV):

| isomer | ΔH relative to the lowest isomer listed (eV) |
| --- | --- |
| CC(C)[C@H]1CC[C@@H]1C(F)F | 0.963 |
| C[C@@H]1CC[C@@H](C(F)F)CC1 | 0.000 |

C4H7BN2O (±0.016 eV):

| isomer | ΔH relative to the lowest isomer listed (eV) |
| --- | --- |
| N#CCCBC(N)=O | 1.615 |
| CC(=O)NBCC#N | 0.000 |

C6H9N (±0.014 eV):

| isomer | ΔH relative to the lowest isomer listed (eV) |
| --- | --- |
| C=CC=C=CCN | 0.933 |
| C=C/C=C/C=C/N | 0.000 |